## Bonds broken and formed (calculated, gas phase, 298.15 K, bond dissociation enthalpies in kJ/mol, ±1.9 kJ/mol)

C=C(C)CC(=O)O + hydrogen chloride, Cl → O=C(O)Cl + isobutene, C=C(C)C: ΔH 38.0 kJ/mol
  broken: C-C in C=C(C)CC(=O)O 331.1, Cl-H in hydrogen chloride, Cl 431.1
  formed: C-Cl in O=C(O)Cl 352.0, C-H in isobutene, C=C(C)C 372.2